Conformers (calculated, isolated molecules, atoms numbered as in the SMILES, hydrogens last, from a machine-learned potential, ±0.1 kcal/mol)

CC(C)[C@]1(CC[C@H](NO)n2ncc(NO)n2)CCC[C@@H]2C[C@@H]2C1

conformer,shape,energy above the lowest (kcal/mol)
1,C1-C2-C4-C5 -57°; C2-C4-C5-C6 -157°; C4-C5-C6-C7 -63°; C5-C6-C7-N8 -56°; C6-C7-N8-O9 -180°,0.00
2,C1-C2-C4-C5 -59°; C2-C4-C5-C6 179°; C4-C5-C6-C7 -165°; C5-C6-C7-N8 -175°; C6-C7-N8-O9 -40°,0.07
3,C1-C2-C4-C5 51°; C2-C4-C5-C6 164°; C4-C5-C6-C7 173°; C5-C6-C7-N8 -71°; C6-C7-N8-O9 170°; hydrogen bond O9-H···N16 2.09 Å,1.60
4,C1-C2-C4-C5 170°; C2-C4-C5-C6 167°; C4-C5-C6-C7 162°; C5-C6-C7-N8 -63°; C6-C7-N8-O9 -56°; hydrogen bond O9-H···N11 2.01 Å,2.26
5,C1-C2-C4-C5 87°; C2-C4-C5-C6 -62°; C4-C5-C6-C7 -170°; C5-C6-C7-N8 -64°; C6-C7-N8-O9 -179°; hydrogen bond O9-H···N16 2.23 Å,2.41

CC(C)[C@]1(CCO)CC[C@@]1(N)NNCN

conformer,shape,energy above the lowest (kcal/mol)
1,C1-C2-C4-C5 54°; C2-C4-C5-C6 49°; C4-C5-C6-O7 51°; C5-C6-O7-H27 42°; C9-C10-N11-H32 75°,0.00
2,C1-C2-C4-C5 52°; C2-C4-C5-C6 54°; C4-C5-C6-O7 157°; C5-C6-O7-H27 172°; C9-C10-N11-H32 169°,6.75
3,C1-C2-C4-C5 170°; C2-C4-C5-C6 -168°; C4-C5-C6-O7 -84°; C5-C6-O7-H27 37°; C9-C10-N11-H32 -172°,7.13
4,C1-C2-C4-C5 175°; C2-C4-C5-C6 -54°; C4-C5-C6-O7 -167°; C5-C6-O7-H27 -176°; C9-C10-N11-H32 59°,7.30
5,C1-C2-C4-C5 -66°; C2-C4-C5-C6 59°; C4-C5-C6-O7 -99°; C5-C6-O7-H27 -178°; C9-C10-N11-H32 -56°; hydrogen bond N12-H···N15 2.28 Å,7.49

CC(C)C1(CCO)CCCC1

conformer,shape,energy above the lowest (kcal/mol)
1,C1-C2-C4-C5 -58°; C2-C4-C5-C6 -58°; C4-C5-C6-O7 -172°; C5-C6-O7-H23 -178°,0.00
2,C1-C2-C4-C5 174°; C2-C4-C5-C6 53°; C4-C5-C6-O7 179°; C5-C6-O7-H23 -57°,0.56
3,C1-C2-C4-C5 69°; C2-C4-C5-C6 -172°; C4-C5-C6-O7 -176°; C5-C6-O7-H23 -59°,0.69
4,C1-C2-C4-C5 56°; C2-C4-C5-C6 167°; C4-C5-C6-O7 70°; C5-C6-O7-H23 175°,1.14
5,C1-C2-C4-C5 173°; C2-C4-C5-C6 177°; C4-C5-C6-O7 -179°; C5-C6-O7-H23 -179°,1.19

CC(C)[C@]1(CCO)CCC[C@@H]1C(N)=O

conformer,shape,energy above the lowest (kcal/mol)
1,C1-C2-C4-C5 47°; C2-C4-C5-C6 57°; C4-C5-C6-O7 78°; C5-C6-O7-H26 62°; C10-C11-C12-N13 157°; hydrogen bond N13-H···O7 1.92 Å,0.00
2,C1-C2-C4-C5 49°; C2-C4-C5-C6 168°; C4-C5-C6-O7 -89°; C5-C6-O7-H26 179°; C10-C11-C12-N13 157°; hydrogen bond N13-H···O7 1.98 Å,0.39
3,C1-C2-C4-C5 172°; C2-C4-C5-C6 176°; C4-C5-C6-O7 -77°; C5-C6-O7-H26 -7°; C10-C11-C12-N13 -9°; hydrogen bond O7-H···O14 1.90 Å,2.74
4,C1-C2-C4-C5 -46°; C2-C4-C5-C6 -61°; C4-C5-C6-O7 -166°; C5-C6-O7-H26 -177°; C10-C11-C12-N13 134°,2.85

CC(C)[C@]1(CCO)CCCC[C@H]1NS(=O)(=O)c1cc[nH]n1

conformer,shape,energy above the lowest (kcal/mol)
1,C1-C2-C4-C5 169°; C2-C4-C5-C6 53°; C4-C5-C6-O7 98°; C5-C6-O7-H33 -175°; C11-C12-N13-S14 -104°; hydrogen bond N13-H···O7 1.91 Å,0.00
2,C1-C2-C4-C5 -52°; C2-C4-C5-C6 -150°; C4-C5-C6-O7 180°; C5-C6-O7-H33 -57°; C11-C12-N13-S14 -106°; C2 on C4 axial; C5 on C4 equatorial; N13 on C12 axial,0.62
3,C1-C2-C4-C5 175°; C2-C4-C5-C6 -91°; C4-C5-C6-O7 164°; C5-C6-O7-H33 176°; C11-C12-N13-S14 -104°,4.09
4,C1-C2-C4-C5 156°; C2-C4-C5-C6 38°; C4-C5-C6-O7 70°; C5-C6-O7-H33 60°; C11-C12-N13-S14 -29°; hydrogen bond O7-H···N21 2.10 Å; hydrogen bond N13-H···O7 1.84 Å,4.16
5,C1-C2-C4-C5 83°; C2-C4-C5-C6 -52°; C4-C5-C6-O7 -63°; C5-C6-O7-H33 -171°; C11-C12-N13-S14 -114°,4.72

CC(C)[C@]1(CCO)CCCC[C@@H]1NS(=O)(=O)c1cc[nH]n1

conformer,shape,energy above the lowest (kcal/mol)
1,C1-C2-C4-C5 80°; C2-C4-C5-C6 -168°; C4-C5-C6-O7 -160°; C5-C6-O7-H33 71°; C11-C12-N13-S14 113°; C2 on C4 axial; C5 on C4 equatorial; N13 on C12 equatorial; hydrogen bond O7-H···O16 2.25 Å,0.00
2,C1-C2-C4-C5 -44°; C2-C4-C5-C6 -61°; C4-C5-C6-O7 -172°; C5-C6-O7-H33 -62°; C11-C12-N13-S14 95°; C2 on C4 axial; C5 on C4 equatorial; N13 on C12 equatorial,4.15
3,C1-C2-C4-C5 -45°; C2-C4-C5-C6 -58°; C4-C5-C6-O7 -167°; C5-C6-O7-H33 -176°; C11-C12-N13-S14 97°; C2 on C4 axial; C5 on C4 equatorial; N13 on C12 equatorial,4.24
4,C1-C2-C4-C5 -84°; C2-C4-C5-C6 54°; C4-C5-C6-O7 -172°; C5-C6-O7-H33 -159°; C11-C12-N13-S14 103°; C2 on C4 axial; C5 on C4 equatorial; N13 on C12 equatorial,4.60
5,C1-C2-C4-C5 -58°; C2-C4-C5-C6 -141°; C4-C5-C6-O7 176°; C5-C6-O7-H33 -57°; C11-C12-N13-S14 87°; C2 on C4 equatorial; C5 on C4 axial; N13 on C12 axial,5.06